Calculated conformers (isolated molecules, atoms numbered as in the SMILES, hydrogens last, ±0.4 kJ/mol)

Cc1cc(S[C@@H]2CCCC[C@]3([N+](=O)[O-])C[C@H]23)cnc1Cl:

conformer: shape | energy above the lowest (kJ/mol)
1: C3-C4-S5-C6 173°; C4-S5-C6-C7 -158°; C10-C11-N12-O13 0° | 0.0
2: C3-C4-S5-C6 -6°; C4-S5-C6-C7 -159°; C10-C11-N12-O13 -1° | 0.4
3: C3-C4-S5-C6 91°; C4-S5-C6-C7 70°; C10-C11-N12-O13 9° | 2.6
4: C3-C4-S5-C6 -102°; C4-S5-C6-C7 -174°; C10-C11-N12-O13 8° | 4.4
5: C3-C4-S5-C6 110°; C4-S5-C6-C7 -64°; C10-C11-N12-O13 9° | 6.9

C=C[C@@H](CC(C)=O)N/C=C\c1cccs1:

1: C1-C2-C3-C4 116°; C2-C3-C4-C5 65°; C3-C4-C5-C6 -170°; C2-C3-N8-C9 72°; C3-N8-C9-C10 -156°; hydrogen bond N8-H···O7 2.20 Å | 0.0
2: C1-C2-C3-C4 0°; C2-C3-C4-C5 -175°; C3-C4-C5-C6 -168°; C2-C3-N8-C9 -64°; C3-N8-C9-C10 -149° | 1.5
3: C1-C2-C3-C4 116°; C2-C3-C4-C5 -175°; C3-C4-C5-C6 97°; C2-C3-N8-C9 64°; C3-N8-C9-C10 156°; hydrogen bond N8-H···O7 2.20 Å | 3.6
4: C1-C2-C3-C4 109°; C2-C3-C4-C5 -67°; C3-C4-C5-C6 128°; C2-C3-N8-C9 63°; C3-N8-C9-C10 162° | 5.6
5: C1-C2-C3-C4 109°; C2-C3-C4-C5 -72°; C3-C4-C5-C6 158°; C2-C3-N8-C9 66°; C3-N8-C9-C10 -154° | 5.9

CC(=O)N[C@H]1CC[C@@H](c2ccc(C)cc2)CC1:

1: C1-C2-N4-C5 -178°; C2-N4-C5-C6 75°; C7-C8-C9-C10 61°; N4 on C5 axial; C9 on C8 equatorial | 0.0
2: C1-C2-N4-C5 -180°; C2-N4-C5-C6 77°; C7-C8-C9-C10 -127°; N4 on C5 axial; C9 on C8 equatorial | 0.0
3: C1-C2-N4-C5 -178°; C2-N4-C5-C6 79°; C7-C8-C9-C10 -6°; N4 on C5 equatorial; C9 on C8 axial | 5.5
4: C1-C2-N4-C5 -9°; C2-N4-C5-C6 151°; C7-C8-C9-C10 64°; N4 on C5 axial; C9 on C8 equatorial | 10.6
5: C1-C2-N4-C5 -178°; C2-N4-C5-C6 81°; C7-C8-C9-C10 60°; N4 on C5 equatorial; C9 on C8 axial | 12.7

CSc1ncnc(CSC=O)c1Br:

1: C1-S2-C3-N4 0°; N6-C7-C8-S9 98°; C7-C8-S9-C10 129°; C8-S9-C10-O11 1° | 0.0
2: C1-S2-C3-N4 0°; N6-C7-C8-S9 0°; C7-C8-S9-C10 -180°; C8-S9-C10-O11 0° | 5.0
3: C1-S2-C3-N4 0°; N6-C7-C8-S9 96°; C7-C8-S9-C10 -78°; C8-S9-C10-O11 178° | 7.0

COC(=O)CC(=O)SCS:

1: C1-O2-C3-O4 4°; O2-C3-C5-C6 71°; C3-C5-C6-O7 22°; C5-C6-S8-C9 -176°; C6-S8-C9-S10 76° | 0.0
2: C1-O2-C3-O4 -2°; O2-C3-C5-C6 -63°; C3-C5-C6-O7 -34°; C5-C6-S8-C9 176°; C6-S8-C9-S10 78° | 0.2
3: C1-O2-C3-O4 -2°; O2-C3-C5-C6 -43°; C3-C5-C6-O7 105°; C5-C6-S8-C9 174°; C6-S8-C9-S10 -76° | 0.4
4: C1-O2-C3-O4 0°; O2-C3-C5-C6 -176°; C3-C5-C6-O7 86°; C5-C6-S8-C9 177°; C6-S8-C9-S10 78° | 0.9
5: C1-O2-C3-O4 4°; O2-C3-C5-C6 75°; C3-C5-C6-O7 16°; C5-C6-S8-C9 -177°; C6-S8-C9-S10 -178° | 7.1

COc1ccc([C@@H]2N[C@@H]2C#N)cc1:

1: C1-O2-C3-C4 180°; C5-C6-C7-N8 -170° | 0.0
2: C1-O2-C3-C4 -1°; C5-C6-C7-N8 128° | 3.9